Calculated bond strengths (gas phase, 298.15 K, from a machine-learned potential, ±0.02 eV)

**CN(C)CCCCCN**

bond	radicals formed	bond dissociation enthalpy (eV)
C-N	methyl radical ([CH3]) + C[N]CCCCCN	3.372
C-N	C[N]C + [CH2]CCCCN	3.426
C-C	[CH2]N(C)C + [CH2]CCCN	3.496
C-C	[CH2]CN(C)C + [CH2]CCN	3.828
C-C	[CH2]CCN(C)C + [CH2]CN	3.848
C-C	[CH2]CCCN(C)C + [CH2]N	3.535
C-N	[CH2]CCCCN(C)C + amino radical ([NH2])	3.694
C-H	[CH2]N(C)CCCCCN + hydrogen atom ([H])	3.990
C-H	CN(C)[CH]CCCCN + hydrogen atom ([H])	3.987
C-H	CN(C)C[CH]CCCN + hydrogen atom ([H])	4.265
C-H	CN(C)CC[CH]CCN + hydrogen atom ([H])	4.192
C-H	CN(C)CCC[CH]CN + hydrogen atom ([H])	4.271
C-H	CN(C)CCCC[CH]N + hydrogen atom ([H])	3.971
N-H	CN(C)CCCCC[NH] + hydrogen atom ([H])	4.297

**CN(C)CCCCCl**

bond	radicals formed	bond dissociation enthalpy (eV)
C-N	methyl radical ([CH3]) + C[N]CCCCCl	3.392
C-N	C[N]C + [CH2]CCCCl	3.466
C-C	[CH2]N(C)C + [CH2]CCCl	3.557
C-C	[CH2]CN(C)C + [CH2]CCl	3.888
C-C	[CH2]CCN(C)C + [CH2]Cl	3.880
C-Cl	[CH2]CCCN(C)C + chlorine atom ([Cl])	3.727
C-H	[CH2]N(C)CCCCCl + hydrogen atom ([H])	4.015
C-H	CN(C)[CH]CCCCl + hydrogen atom ([H])	4.003
C-H	CN(C)C[CH]CCCl + hydrogen atom ([H])	4.289
C-H	CN(C)CC[CH]CCl + hydrogen atom ([H])	4.258
C-H	CN(C)CCC[CH]Cl + hydrogen atom ([H])	4.236

**CN(C)CCCCS**

bond	radicals formed	bond dissociation enthalpy (eV)
C-N	methyl radical ([CH3]) + C[N]CCCCS	3.371
C-N	C[N]C + [CH2]CCCS	3.433
C-C	[CH2]N(C)C + [CH2]CCS	3.502
C-C	[CH2]CN(C)C + [CH2]CS	3.816
C-C	[CH2]CCN(C)C + [CH2]S	3.607
C-S	[CH2]CCCN(C)C + sulfanyl radical ([SH])	3.242
C-H	[CH2]N(C)CCCCS + hydrogen atom ([H])	4.008
C-H	CN(C)[CH]CCCS + hydrogen atom ([H])	3.983
C-H	CN(C)C[CH]CCS + hydrogen atom ([H])	4.260
C-H	CN(C)CC[CH]CS + hydrogen atom ([H])	4.189
C-H	CN(C)CCC[CH]S + hydrogen atom ([H])	3.962
S-H	CN(C)CCCC[S] + hydrogen atom ([H])	3.741

**COC(=O)CCCCF**

bond	radicals formed	bond dissociation enthalpy (eV)
C-O	methyl radical ([CH3]) + [O]C(=O)CCCCF	3.812
C-O	methoxy radical (C[O]) + O=[C]CCCCF	4.362
C-C	CO[C]=O + [CH2]CCCF	4.092
C-C	[CH2]C(=O)OC + [CH2]CCF	3.754
C-C	[CH2]CC(=O)OC + [CH2]CF	3.938
C-C	[CH2]CCC(=O)OC + [CH2]F	4.021
C-F	[CH2]CCCC(=O)OC + fluorine atom ([F])	4.923
C-H	[CH2]OC(=O)CCCCF + hydrogen atom ([H])	4.341
C-H	COC(=O)[CH]CCCF + hydrogen atom ([H])	4.091
C-H	COC(=O)C[CH]CCF + hydrogen atom ([H])	4.342
C-H	COC(=O)CC[CH]CF + hydrogen atom ([H])	4.343
C-H	COC(=O)CCC[CH]F + hydrogen atom ([H])	4.328

**COCCCCC(N)=O**

bond	radicals formed	bond dissociation enthalpy (eV)
C-O	methyl radical ([CH3]) + NC(=O)CCCC[O]	3.622
C-O	methoxy radical (C[O]) + [CH2]CCCC(N)=O	3.747
C-C	[CH2]OC + [CH2]CCC(N)=O	3.780
C-C	[CH2]COC + [CH2]CC(N)=O	3.928
C-C	[CH2]CCOC + [CH2]C(N)=O	3.765
C-C	[CH2]CCCOC + N[C]=O	3.807
C-N	COCCCC[C]=O + amino radical ([NH2])	4.263
C-H	[CH2]OCCCCC(N)=O + hydrogen atom ([H])	4.146
C-H	CO[CH]CCCC(N)=O + hydrogen atom ([H])	4.085
C-H	COC[CH]CCC(N)=O + hydrogen atom ([H])	4.297
C-H	COCC[CH]CC(N)=O + hydrogen atom ([H])	4.202
C-H	COCCC[CH]C(N)=O + hydrogen atom ([H])	4.078
N-H	COCCCCC([NH])=O + hydrogen atom ([H])	4.795

**COCCCCCO**

bond	radicals formed	bond dissociation enthalpy (eV)
C-O	methyl radical ([CH3]) + [O]CCCCCO	3.619
C-O	methoxy radical (C[O]) + [CH2]CCCCO	3.737
C-C	[CH2]OC + [CH2]CCCO	3.764
C-C	[CH2]COC + [CH2]CCO	3.905
C-C	[CH2]CCOC + [CH2]CO	3.881
C-C	[CH2]CCCOC + [CH2]O	3.745
C-O	[CH2]CCCCOC + hydroxyl radical ([OH])	4.086
C-H	[CH2]OCCCCCO + hydrogen atom ([H])	4.192
C-H	CO[CH]CCCCO + hydrogen atom ([H])	4.096
C-H	COC[CH]CCCO + hydrogen atom ([H])	4.234
C-H	COCC[CH]CCO + hydrogen atom ([H])	4.198
C-H	COCCC[CH]CO + hydrogen atom ([H])	4.217
C-H	COCCCC[CH]O + hydrogen atom ([H])	4.027
O-H	COCCCCC[O] + hydrogen atom ([H])	4.538